A relaxed molecule: computed positions (Å); atoms in no particular order

13
C4H6N2O
C 0.043 -0.118 -0.335
N -0.410 1.942 0.990
C -0.089 1.362 -0.312
N -0.061 -2.349 -0.541
C -0.640 -1.136 -0.905
H -0.868 1.638 -1.021
H 0.328 1.732 1.649
H 1.627 -2.641 0.718
H 0.837 1.816 -0.663
H -1.253 1.519 1.356
O 1.062 -0.673 0.399
C 0.920 -2.006 0.218
H -1.498 -1.087 -1.550

Bonds of each atom but hydrogen, with their lengths:
C1: C3 1.486, C5 1.352, O11 1.373
N2: C3 1.461, H7 1.011, H10 1.012
C3: C1 1.486, N2 1.461, H6 1.089, H9 1.089
N4: C5 1.393, C12 1.287
C5: C1 1.352, N4 1.393, H13 1.075
O11: C1 1.373, C12 1.353
C12: N4 1.287, H8 1.074, O11 1.353

Aromatic bonds: C1:C5, C1:O11, N4:C5, N4:C12, O11:C12

SMILES: NCc1cnco1

Atoms in the order of the SMILES: N2, C3, C1, C5, N4, C12, O11